Effects of one substituent, computed (gas phase, 298.15 K, ±2 kJ/mol)

Bond dissociation enthalpy:

substituent: molecule; product; bond dissociation enthalpy (kJ/mol)
amino: COCN; [CH2]OCN + [H]; 401.0
trimethylsilyl: COC[Si](C)(C)C; [CH2]OC[Si](C)(C)C + [H]; 401.9
methyl: CCOC; [CH2]OCC + [H]; 401.9
tert-butyl: COCC(C)(C)C; [CH2]OCC(C)(C)C + [H]; 401.9
H: dimethyl ether, COC; [CH2]OC + [H]; 402.0
isopropenyl: C=C(C)COC; [CH2]OCC(=C)C + [H]; 402.0
isopropyl: COCC(C)C; [CH2]OCC(C)C + [H]; 402.0
allyl: C=CCCOC; [CH2]OCCC=C + [H]; 402.6
benzyl: COCCc1ccccc1; [CH2]OCCc1ccccc1 + [H]; 402.7
4-aminophenyl: COCc1ccc(N)cc1; [CH2]OCc1ccc(N)cc1 + [H]; 402.7
vinyl: C=CCOC; [CH2]OCC=C + [H]; 402.9
2-oxopropyl: COCCC(C)=O; [CH2]OCCC(C)=O + [H]; 403.3
4-methoxyphenyl: COCc1ccc(OC)cc1; [CH2]OCc1ccc(OC)cc1 + [H]; 403.3
fluoromethyl: COCCF; [CH2]OCCF + [H]; 403.5
2-furyl: 2-methoxymethylfuran, COCc1ccco1; [CH2]OCc1ccco1 + [H]; 403.7
dihydroxyboryl: COCB(O)O; [CH2]OCB(O)O + [H]; 403.7
propargyl: C#CCCOC; C#CCCO[CH2] + [H]; 403.8
hydroxymethyl: COCCO; [CH2]OCCO + [H]; 404.1
4-fluorophenyl: COCc1ccc(F)cc1; [CH2]OCc1ccc(F)cc1 + [H]; 404.2
formyl: COCC=O; [CH2]OCC=O + [H]; 404.4
4-chlorophenyl: COCc1ccc(Cl)cc1; [CH2]OCc1ccc(Cl)cc1 + [H]; 404.5
propynyl: CC#CCOC; [CH2]OCC#CC + [H]; 404.7
2-thienyl: 2-methoxymethylthiophene, COCc1cccs1; [CH2]OCc1cccs1 + [H]; 404.8
acetyl: COCC(C)=O; [CH2]OCC(C)=O + [H]; 405.0
nitro: COC[N+](=O)[O-]; [CH2]OC[N+](=O)[O-] + [H]; 405.0
4-(trifluoromethyl)phenyl: COCc1ccc(C(F)(F)F)cc1; [CH2]OCc1ccc(C(F)(F)F)cc1 + [H]; 405.0
2-hydroxyethyl: COCCCO; [CH2]OCCCO + [H]; 405.4
methylthio: COCSC; [CH2]OCSC + [H]; 405.5
4-cyanophenyl: COCc1ccc(C#N)cc1; [CH2]OCc1ccc(C#N)cc1 + [H]; 405.6
acetoxy: COCOC(C)=O; [CH2]OCOC(C)=O + [H]; 405.9
hydroxy: COCO; [CH2]OCO + [H]; 406.4
mercapto: COCS; [CH2]OCS + [H]; 406.8
methoxycarbonyl: COCC(=O)OC; [CH2]OCC(=O)OC + [H]; 407.0
methylsulfinyl: COCS(C)=O; [CH2]OCS(C)=O + [H]; 407.3
trifluoromethyl: COCC(F)(F)F; [CH2]OCC(F)(F)F + [H]; 407.5
acetamido: COCNC(C)=O; [CH2]OCNC(C)=O + [H]; 410.5
methylsulfonyl: COCS(C)(=O)=O; [CH2]OCS(C)(=O)=O + [H]; 410.5
fluoro: COCF; [CH2]OCF + [H]; 411.0
chloro: COCCl; [CH2]OCCl + [H]; 411.1
bromo: COCBr; [CH2]OCBr + [H]; 411.6

Proton affinity:

substituent: molecule; product; proton affinity (kJ/mol)
nitro: O=C(CC1CCC1)C(=O)C[N+](=O)[O-]; O=C(CC1CCC1)C(=[OH+])C[N+](=O)[O-]; 752.9
fluoro: O=C(CF)C(=O)CC1CCC1; O=C(CC1CCC1)C(=[OH+])CF; 766.6
methylsulfonyl: CS(=O)(=O)CC(=O)C(=O)CC1CCC1; CS(=O)(=O)CC(=[OH+])C(=O)CC1CCC1; 779.9
H: CC(=O)C(=O)CC1CCC1; CC(=[OH+])C(=O)CC1CCC1; 804.6
vinyl: C=CCC(=O)C(=O)CC1CCC1; C=CCC(=[OH+])C(=O)CC1CCC1; 813.1
silyl: O=C(C[SiH3])C(=O)CC1CCC1; O=C(CC1CCC1)C(=[OH+])C[SiH3]; 834.6

substituent: molecule; product; proton affinity (kJ/mol)
cyano: CC(C)CS(=O)(=O)NCC#N; CC(C)CS(=O)(=[OH+])NCC#N; 795.0
fluoro: CC(C)CS(=O)(=O)NCF; CC(C)CS(=O)(=[OH+])NCF; 800.4
chloro: CC(C)CS(=O)(=O)NCCl; CC(C)CS(=O)(=[OH+])NCCl; 800.7
trifluoromethyl: CC(C)CS(=O)(=O)NCC(F)(F)F; CC(C)CS(=O)(=[OH+])NCC(F)(F)F; 800.7
bromo: CC(C)CS(=O)(=O)NCBr; CC(C)CS(=O)(=[OH+])NCBr; 807.4
nitro: CC(C)CS(=O)(=O)NC[N+](=O)[O-]; CC(C)CS(=O)(=[OH+])NC[N+](=O)[O-]; 807.8
hydroxy: CC(C)CS(=O)(=O)NCO; CC(C)CS(=O)(=[OH+])NCO; 822.6
mercapto: CC(C)CS(=O)(=O)NCS; CC(C)CS(=O)(=[OH+])NCS; 822.9
ethynyl: C#CCNS(=O)(=O)CC(C)C; C#CCNS(=O)(=[OH+])CC(C)C; 824.4
H: CNS(=O)(=O)CC(C)C; CNS(=O)(=[OH+])CC(C)C; 825.7
methyl: CCNS(=O)(=O)CC(C)C; CCNS(=O)(=[OH+])CC(C)C; 832.5
ethyl: CCCNS(=O)(=O)CC(C)C; CCCNS(=O)(=[OH+])CC(C)C; 832.9
methylthio: CSCNS(=O)(=O)CC(C)C; CSCNS(=O)(=[OH+])CC(C)C; 833.8
vinyl: C=CCNS(=O)(=O)CC(C)C; C=CCNS(=O)(=[OH+])CC(C)C; 834.7
cyclopropyl: CC(C)CS(=O)(=O)NCC1CC1; CC(C)CS(=O)(=[OH+])NCC1CC1; 835.6
isopropyl: CC(C)CNS(=O)(=O)CC(C)C; CC(C)CNS(=O)(=[OH+])CC(C)C; 837.2
methoxy: COCNS(=O)(=O)CC(C)C; COCNS(=O)(=[OH+])CC(C)C; 840.8
tert-butyl: CC(C)CS(=O)(=O)NCC(C)(C)C; CC(C)CS(=O)(=[OH+])NCC(C)(C)C; 840.9
phenyl: CC(C)CS(=O)(=O)NCc1ccccc1; CC(C)CS(=O)(=[OH+])NCc1ccccc1; 842.8
methylsulfonyl: CC(C)CS(=O)(=O)NCS(C)(=O)=O; CC(C)CS(=O)(=[OH+])NCS(C)(=O)=O; 845.9
formyl: CC(C)CS(=O)(=O)NCC=O; CC(C)CS(=O)(=[OH+])NCC=O; 846.6
carboxy: CC(C)CS(=O)(=O)NCC(=O)O; CC(C)CS(=O)(=[OH+])NCC(=O)O; 851.8
benzyl: CC(C)CS(=O)(=O)NCCc1ccccc1; CC(C)CS(=O)(=[OH+])NCCc1ccccc1; 860.2
acetyl: CC(=O)CNS(=O)(=O)CC(C)C; CC(=O)CNS(=O)(=[OH+])CC(C)C; 863.7
methoxycarbonyl: COC(=O)CNS(=O)(=O)CC(C)C; COC(=O)CNS(=O)(=[OH+])CC(C)C; 868.2
hydroxymethyl: CC(C)CS(=O)(=O)NCCO; CC(C)CS(=O)(=[OH+])NCCO; 873.8